# Deprotonation enthalpies, computed (isolated molecules, 298.15 K, from a machine-learned potential, ±3 kJ/mol)

## C[Si](C)(c1cccc(C(F)(F)F)c1Cl)C(O)O

ion formed: atom, deprotonation enthalpy (kJ/mol)
- C[Si](C)(c1cccc(C(F)(F)F)c1Cl)C([O-])O: O, 1466

## C[Si](CC(F)F)(CS(C)(=O)=O)n1nnc(Br)n1

- C[Si]([CH-]S(C)(=O)=O)(CC(F)F)n1nnc(Br)n1: C, 1382
- [CH2-]S(=O)(=O)C[Si](C)(CC(F)F)n1nnc(Br)n1: C, 1469

## C[Si](CC=NO)(CC(F)F)c1cc[nH]c1CO

- C[Si](CC=NO)(CC(F)F)c1cc[n-]c1CO: N, 1430
- C[Si](CC=N[O-])(CC(F)F)c1cc[nH]c1CO: O, 1457

## Cc1[nH]c2c(C(F)(F)Cl)ncc(C)c2c1B(O)O

- Cc1[n-]c2c(C(F)(F)Cl)ncc(C)c2c1B(O)O: N, 1390
- Cc1[nH]c2c(C(F)(F)Cl)ncc(C)c2c1B([O-])O: O, 1435

## Cc1[nH]ccc1P(C)C

- Cc1[n-]ccc1P(C)C: N, 1473